# Computed proton affinities (gas phase, 298.15 K, machine-learned potential, ±0.5 kcal/mol)

## NC(C(=O)O)C(=O)NC[N+](=O)[O-]

ion formed: atom | proton affinity (kcal/mol)
- [NH3+]C(C(=O)O)C(=O)NC[N+](=O)[O-]: N | 210.6
- NC(C(=O)O)C(=[OH+])NC[N+](=O)[O-]: O | 203.6

## CP(C)N1CCCO1

- C[PH+](C)N1CCCO1: P | 228.7
- CP(C)[NH+]1CCCO1: N | 225.3

## O=C(O)c1cccnc1C1CC1

- O=C(O)c1ccc[nH+]c1C1CC1: N | 223.3
- OC(=[OH+])c1cccnc1C1CC1: O | 201.8

## COC(=O)CCCCCN

- COC(=O)CCCCC[NH3+]: N | 236.4